# Calculated electron affinities of radicals (isolated molecules, 298.15 K, from a machine-learned potential, ±0.6 kcal/mol)

| radical | anion | electron affinity (kcal/mol) |
| --- | --- | --- |
| COC1=C[N]C(c2ccccc2)=N1 | COc1c[n-]c(-c2ccccc2)n1 | 52.2 |